Bonds broken and formed (calculated, gas phase, 298.15 K, bond dissociation enthalpies in kJ/mol, ±2 kJ/mol):

FCCc1ccccc1 + water (O) -> (2-hydroxyethyl)benzene (OCCc1ccccc1) + hydrogen fluoride (F)
Broken: C-F in FCCc1ccccc1 474.9, O-H in water (O) 496.4
Formed: C-O in (2-hydroxyethyl)benzene (OCCc1ccccc1) 400.5, F-H in hydrogen fluoride (F) 570.3
ΔH = 971.3 - 970.8 = 0.5 kJ/mol

NC(O)c1ccccc1 + hydrogen chloride (Cl) -> NC(O)Cl + benzene (c1ccccc1)
Broken: C-C in NC(O)c1ccccc1 413.0, Cl-H in hydrogen chloride (Cl) 431.1
Formed: C-Cl in NC(O)Cl 352.9, C-H in benzene (c1ccccc1) 471.0
ΔH = 844.1 - 823.9 = 20.2 kJ/mol